## Reaction enthalpies from bond strengths (calculated, isolated molecules, 298.15 K, bond dissociation enthalpies in kJ/mol, ±2 kJ/mol)

OCCC1CCNN1 + F → FC1CCNN1 + CCO: ΔH 29.9 kJ/mol
  broken: C-C in OCCC1CCNN1 361.9, F-H in F 570.3
  formed: C-F in FC1CCNN1 476.0, C-H in CCO 426.3

OCCC1CCOCC1 + F → OCCF + C1CCOCC1: ΔH 47.4 kJ/mol
  broken: C-C in OCCC1CCOCC1 367.4, F-H in F 570.3
  formed: C-F in OCCF 475.9, C-H in C1CCOCC1 414.4

OCCC1CCS1 + OO → OCC1CCS1 + OCO: ΔH -240.3 kJ/mol
  broken: C-C in OCCC1CCS1 355.6, O-O in OO 209.5
  formed: C-O in OCC1CCS1 392.6, C-O in OCO 412.8